Conformers (calculated, isolated molecules, atoms numbered as in the SMILES, hydrogens last, ±0.004 eV):

C#CCNC(=O)NCBr:

conformer: shape | energy above the lowest (eV)
- 1: C2-C3-N4-C5 -179°; C3-N4-C5-O6 6°; N4-C5-N7-C8 1°; C5-N7-C8-Br9 74° | 0.000
- 2: C2-C3-N4-C5 94°; C3-N4-C5-O6 14°; N4-C5-N7-C8 -166°; C5-N7-C8-Br9 83° | 0.004
- 3: C2-C3-N4-C5 87°; C3-N4-C5-O6 9°; N4-C5-N7-C8 0°; C5-N7-C8-Br9 74° | 0.012
- 4: C2-C3-N4-C5 65°; C3-N4-C5-O6 -180°; N4-C5-N7-C8 -172°; C5-N7-C8-Br9 82° | 0.047

C#CCNC(=O)NCC(=O)OC:

- 1: C2-C3-N4-C5 88°; C3-N4-C5-O6 16°; N4-C5-N7-C8 -169°; C5-N7-C8-C9 161°; N7-C8-C9-O10 -7° | 0.000
- 2: C2-C3-N4-C5 179°; C3-N4-C5-O6 11°; N4-C5-N7-C8 -170°; C5-N7-C8-C9 158°; N7-C8-C9-O10 -6° | 0.005
- 3: C2-C3-N4-C5 -180°; C3-N4-C5-O6 9°; N4-C5-N7-C8 -167°; C5-N7-C8-C9 79°; N7-C8-C9-O10 12° | 0.019
- 4: C2-C3-N4-C5 175°; C3-N4-C5-O6 -8°; N4-C5-N7-C8 166°; C5-N7-C8-C9 -82°; N7-C8-C9-O10 -10° | 0.020
- 5: C2-C3-N4-C5 176°; C3-N4-C5-O6 -7°; N4-C5-N7-C8 29°; C5-N7-C8-C9 -88°; N7-C8-C9-O10 32°; hydrogen bond N4-H···O10 2.03 Å | 0.077